**Calculated bonds broken and formed (gas phase, 298.15 K, bond dissociation enthalpies in kJ/mol, ±3 kJ/mol)**

O=C(OCNC(=O)C1OCCCO1)c1ccccc1 + hydrogen chloride (Cl) -> O=C(OC(Cl)NC(=O)C1OCCCO1)c1ccccc1 + hydrogen ([H][H])
Broken: C-H in O=C(OCNC(=O)C1OCCCO1)c1ccccc1 411.4, Cl-H in hydrogen chloride (Cl) 431.1
Formed: C-Cl in O=C(OC(Cl)NC(=O)C1OCCCO1)c1ccccc1 332.0, H-H in hydrogen ([H][H]) 435.4
ΔH = 842.5 - 767.4 = 75.1 kJ/mol

C=CC(C)OC=C[Si](C)(C)C + hydrogen ([H][H]) -> C=CCOC=C[Si](C)(C)C + methane (C)
Broken: C-C in C=CC(C)OC=C[Si](C)(C)C 310.2, H-H in hydrogen ([H][H]) 435.4
Formed: C-H in C=CCOC=C[Si](C)(C)C 345.9, C-H in methane (C) 438.0
ΔH = 745.6 - 783.9 = -38.3 kJ/mol